Electron affinities of radicals (calculated, isolated molecules, 298.15 K, machine-learned potential, ±0.6 kcal/mol):

radical,anion,electron affinity (kcal/mol)
O=S(=O)([N]c1nnc[nH]1)c1nnc[nH]1,O=S(=O)([N-]c1nnc[nH]1)c1nnc[nH]1,91.1
O=S(=O)(NC1=NN=C[N]1)c1nnc[nH]1,O=S(=O)(Nc1nnc[n-]1)c1nnc[nH]1,98.1
O=S(=O)(Nc1nnc[nH]1)C1=NN=C[N]1,O=S(=O)(Nc1nnc[nH]1)c1nnc[n-]1,114.5
O=S(=O)([N]c1nncs1)C1CSc2cscc21,O=S(=O)([N-]c1nncs1)C1CSc2cscc21,89.6
O=S(=O)(Nc1nncs1)[C]1CSc2cscc21,O=S(=O)(Nc1nncs1)[C-]1CSc2cscc21,60.3
O=S(=O)(C1=N[N]C=C1)c1nnco1,O=S(=O)(c1cc[n-]n1)c1nnco1,100.6
O=S(=O)([C]1CCCc2ccccc21)c1ccc2nonc2c1,O=S(=O)(c1ccc2nonc2c1)[C-]1CCCc2ccccc21,60.7
O=S(=O)([C]1CCCC2CCC12)c1ccccc1,O=S(=O)(c1ccccc1)[C-]1CCCC2CCC12,45.2
O=S(=O)([C]1CCCCCCO1)c1ccccc1,O=S(=O)(c1ccccc1)[C-]1CCCCCCO1,42.8